Electron affinities of radicals, calculated (isolated molecules, 298.15 K, machine-learned potential, ±3 kJ/mol)

| radical | anion | electron affinity (kJ/mol) |
| --- | --- | --- |
| C[Si](C)(C)OB(O)[N]c1cncs1 | C[Si](C)(C)OB(O)[N-]c1cncs1 | 220 |
| C[Si](C)(C)[N]c1cccnc1 | C[Si](C)(C)[N-]c1cccnc1 | 229 |
| C[Si](C)(C)NC(=O)[C]1C(NCC2CCCCC2)C1C(N)=O | C[Si](C)(C)NC(=O)[C-]1C(NCC2CCCCC2)C1C(N)=O | 229 |
| C[Si](C)(C)NC(=O)C1[C](C(N)=O)C1NCC1CCCCC1 | C[Si](C)(C)NC(=O)C1[C-](C(N)=O)C1NCC1CCCCC1 | 231 |
| C[Si](C)(C)NS(=O)(=O)[CH]Oc1nnsn1 | C[Si](C)(C)NS(=O)(=O)[CH-]Oc1nnsn1 | 242 |
| C[Si](C)(C)[N]C(=O)c1nsc(N)n1 | C[Si](C)(C)[N-]C(=O)c1nsc(N)n1 | 297 |
| C[Si](C)(C)NC(=O)c1nsc([NH])n1 | C[Si](C)(C)NC(=O)c1nsc([NH-])n1 | 300 |
| C[Si](C)(C)OB([O])C1CCC2CCCCC2C1 | C[Si](C)(C)OB([O-])C1CCC2CCCCC2C1 | 318 |
| C[Si](C)(C)NC(=O)C1C(NCC2CCCCC2)C1C([NH])=O | C[Si](C)(C)NC(=O)C1C(NCC2CCCCC2)C1C([NH-])=O | 327 |
| C[Si](C)(C)[N]C(=O)C1C(NCC2CCCCC2)C1C(N)=O | C[Si](C)(C)[N-]C(=O)C1C(NCC2CCCCC2)C1C(N)=O | 350 |
| C[Si](C)(C)OB([O])Nc1cncs1 | C[Si](C)(C)OB([O-])Nc1cncs1 | 352 |
| C[Si](C)(C)[N]S(=O)(=O)COc1nnsn1 | C[Si](C)(C)[N-]S(=O)(=O)COc1nnsn1 | 388 |